# Conformers, calculated (gas phase, atoms numbered as in the SMILES, hydrogens last, ±0.4 kJ/mol)

## CO[C@H]1Cc2nccnc2[C@@H](OC[C@@H]2CCCCN2)C1

conformer: shape | relative energy (kJ/mol)
1: C1-O2-C3-C4 68°; C10-C11-O12-C13 -95°; C11-O12-C13-C14 171°; O12-C13-C14-C15 -60°; C13 on C14 equatorial | 0.00
2: C1-O2-C3-C4 68°; C10-C11-O12-C13 -92°; C11-O12-C13-C14 -176°; O12-C13-C14-C15 -58°; C13 on C14 equatorial | 0.06
3: C1-O2-C3-C4 67°; C10-C11-O12-C13 -88°; C11-O12-C13-C14 -110°; O12-C13-C14-C15 66°; C13 on C14 equatorial | 1.16
4: C1-O2-C3-C4 -71°; C10-C11-O12-C13 -145°; C11-O12-C13-C14 106°; O12-C13-C14-C15 66°; C13 on C14 equatorial; hydrogen bond N19-H···N9 2.24 Å | 1.98
5: C1-O2-C3-C4 165°; C10-C11-O12-C13 -91°; C11-O12-C13-C14 -169°; O12-C13-C14-C15 -165°; C13 on C14 equatorial | 7.02

## CC(=O)[C@H](O)S

1: C1-C2-C4-O5 -158°; C2-C4-O5-H11 -22°; C2-C4-S6-H12 54°; hydrogen bond O5-H···O3 2.05 Å | 0.00
2: C1-C2-C4-O5 -169°; C2-C4-O5-H11 -19°; C2-C4-S6-H12 -176°; hydrogen bond O5-H···O3 2.02 Å | 4.67
3: C1-C2-C4-O5 -171°; C2-C4-O5-H11 -11°; C2-C4-S6-H12 -84°; hydrogen bond O5-H···O3 1.97 Å | 8.99
4: C1-C2-C4-O5 -48°; C2-C4-O5-H11 -87°; C2-C4-S6-H12 5° | 17.13
5: C1-C2-C4-O5 37°; C2-C4-O5-H11 -85°; C2-C4-S6-H12 -171° | 19.61